# Enthalpies of isomers (calculated, isolated molecules, 298.15 K)

## C9H13N3OS (±0.03 eV)

isomer,enthalpy above the lowest of these (eV)
NCc1cccc(N)c1SCC(N)=O,0.000
CSc1c(C(N)=O)ccc(N)c1CN,0.025
N[C@H]1CCC[C@H]1NC(=O)c1cncs1,0.367
O=C(N[C@H]1CCCCN1)c1ccns1,0.583
CC(=O)N[C@H]1C[C@](C#N)(CN)[C@@H]2S[C@H]12,0.798
C[C@H](c1ncncn1)[C@H]1CCSCO1,1.038

## C7H12OS (±0.008 eV)

isomer,enthalpy above the lowest of these (eV)
C=CC[C@H](O)/C=C\SC,0.000
C=CC[C@H](O)/C=C/SC,0.026

## C9H16N2O3S (±0.03 eV)

isomer,enthalpy above the lowest of these (eV)
CS[C@H]1CC[C@@]2(NO)CCO[C@@]12C(N)=O,0.000
C[C@H](O[C@]1(C#N)S[C@@]1(O)CCO)N(C)C,0.716
C=C[C@H]1C[C@@H](/C=N/O)C[C@@H](S(N)(=O)=O)C1,0.896
O=S(=O)([C@H]1CCCCN1)C1(/C=N\O)CC1,1.821

## C12H16N4O (±0.03 eV)

isomer,enthalpy above the lowest of these (eV)
CNCC(=O)CNCc1ccc2[nH]cnc2c1,0.000
O=C(NC1CCC1)c1nncc2c1CCNC2,0.911
CC(=O)Nc1ccnc(/N=N/[C@H]2CC[C@@H]2C)c1,1.068

## C14H22N3O2PSSi (±0.014 eV)

isomer,enthalpy above the lowest of these (eV)
COC(=O)[C@H](Cc1ncc([Si](C)(C)C)[nH]1)[P@](C)c1ccns1,0.000
COC(=O)[C@H](Cc1ncc([Si](C)(C)C)[nH]1)[P@@](C)c1ccns1,0.036

## C11H13NO2 (±0.03 eV)

isomer,enthalpy above the lowest of these (eV)
Cc1ccc([C@H](C=O)CC(N)=O)cc1,0.000
Cc1ccc(C[C@H](C=O)C(N)=O)cc1,0.038
CC(=O)N[C@H](C=O)Cc1ccccc1,0.194
C=C(C)C[C@H](C(=O)O)c1ccncc1,0.544
CC(=O)[C@H](C=O)Cc1ccc(N)cc1,0.656
CC(=O)CC[C@H](C=O)c1ccncc1,0.903
COc1ccc([C@H](CO)CC#N)cc1,1.284
COC[C@H](CO)c1ccc(C#N)cc1,1.388

## C12H13NO3S (±0.03 eV)

isomer,enthalpy above the lowest of these (eV)
O=C(Nc1ccccc1)[C@H]1CO[C@@H]2CSO[C@@H]21,0.000
COc1ncc2cccc(S(C)(=O)=O)c2c1C,0.078

## C14H23F3O3S2 (±0.014 eV)

isomer,enthalpy above the lowest of these (eV)
C[C@H](CS)[C@H]1CC[C@@H](S(=O)(=O)[C@H]2CCC[C@@H]2OC(F)(F)F)C1,0.000
C[C@H](CS)[C@H]1CC[C@H](S(=O)(=O)[C@H]2CCC[C@@H]2OC(F)(F)F)C1,0.002
C[C@H](CS)[C@H]1CC[C@H](S(=O)(=O)[C@@H]2CCC[C@H]2OC(F)(F)F)C1,0.053
C[C@H](CS)[C@H]1CC[C@@H](S(=O)(=O)[C@H]2CCC[C@H]2OC(F)(F)F)C1,0.223